Conformers (computed, gas phase, atoms numbered as in the SMILES, hydrogens last, ±0.004 eV)

Cl[C@H]1C[C@H]2SCCCC[C@@H]2C[C@@H]1Oc1ccccc1

conformer	shape	relative energy (eV)
1	C11-C12-O13-C14 96°; C12-O13-C14-C15 -122°; Cl1 on C2 equatorial; S5 on C4 equatorial; C9 on C10 equatorial; O13 on C12 equatorial	0.000
2	C11-C12-O13-C14 83°; C12-O13-C14-C15 -118°; Cl1 on C2 equatorial; S5 on C4 equatorial; C9 on C10 equatorial; O13 on C12 equatorial	0.002
3	C11-C12-O13-C14 85°; C12-O13-C14-C15 -123°; Cl1 on C2 equatorial; S5 on C4 equatorial; C9 on C10 equatorial; O13 on C12 equatorial	0.050
4	C11-C12-O13-C14 114°; C12-O13-C14-C15 38°; Cl1 on C2 equatorial; S5 on C4 equatorial; C9 on C10 equatorial; O13 on C12 equatorial	0.050
5	C11-C12-O13-C14 84°; C12-O13-C14-C15 177°; Cl1 on C2 equatorial; S5 on C4 equatorial; C9 on C10 equatorial; O13 on C12 equatorial	0.071

Cl[C@H]1C[C@@H]2SCCCC[C@H]2C[C@H]1Oc1ccccc1

conformer	shape	relative energy (eV)
1	C11-C12-O13-C14 -167°; C12-O13-C14-C15 13°; Cl1 on C2 axial; S5 on C4 equatorial; C9 on C10 equatorial; O13 on C12 equatorial	0.000
2	C11-C12-O13-C14 -76°; C12-O13-C14-C15 -5°; Cl1 on C2 axial; S5 on C4 equatorial; C9 on C10 equatorial; O13 on C12 equatorial	0.011
3	C11-C12-O13-C14 -72°; C12-O13-C14-C15 -11°; Cl1 on C2 axial; S5 on C4 equatorial; C9 on C10 equatorial; O13 on C12 equatorial	0.013
4	C11-C12-O13-C14 -76°; C12-O13-C14-C15 -7°; Cl1 on C2 axial; S5 on C4 equatorial; C9 on C10 equatorial; O13 on C12 equatorial	0.072
5	C11-C12-O13-C14 -79°; C12-O13-C14-C15 179°; Cl1 on C2 axial; S5 on C4 equatorial; C9 on C10 equatorial; O13 on C12 equatorial	0.073